Geometry, computed (gas phase, Å, at the energy minimum)

46
C14H26N4OSi
H 2.61 0.10 -2.50
C -2.10 -0.60 2.65
H -0.87 -1.96 3.80
H 1.71 -3.91 -0.08
H -1.40 4.33 -1.42
H -0.88 -2.05 -2.89
Si 0.68 -1.83 -0.98
H -0.08 0.65 0.94
H -2.00 2.20 0.83
H 3.15 1.79 -0.34
H -0.40 -0.36 -2.67
C 2.14 -0.70 -0.55
N 1.84 3.69 0.40
C -1.29 -1.88 2.79
C -0.70 -1.77 0.32
H -1.96 -2.74 2.65
C 1.62 4.76 -0.36
C -1.33 1.92 -0.00
C -0.46 4.15 -0.90
H 0.37 -2.87 1.84
H -2.08 -0.56 -0.81
H -1.34 -2.64 0.11
O 3.41 1.32 -1.13
H -1.46 0.27 2.86
H 0.55 -1.15 1.98
H 2.11 -3.68 -1.78
C 2.34 0.46 -1.51
H -3.28 0.42 1.14
C -2.68 -0.49 1.24
H 1.42 1.03 -1.60
N 0.49 5.05 -1.02
H 3.06 -1.30 -0.53
C -0.28 2.99 -0.13
H 2.01 -0.30 0.46
C 1.31 -3.59 -1.05
H 2.44 5.45 -0.44
H -1.95 1.92 -0.90
H 0.51 -4.29 -1.32
H -3.36 -1.33 1.07
H 0.70 -1.50 -3.44
C -0.18 -1.93 1.75
C -1.59 -0.53 0.17
N -0.70 0.63 0.14
N 0.86 2.79 0.51
C -0.04 -1.39 -2.65
H -2.91 -0.57 3.39
SMILES: C[Si](C)(CCO)[C@H]1CCCC[C@H]1NCc1cncnn1

46
C14H26N4OSi
H -2.10 2.60 -0.85
C -2.84 0.05 -0.31
C 3.31 -0.96 -0.09
H -0.23 -2.09 1.29
C -4.69 -3.13 1.48
H -2.82 -0.09 -1.40
H -0.23 -1.66 -1.80
H 2.77 1.81 -0.42
C -0.61 1.06 -0.56
H 1.32 3.65 0.33
C 0.83 0.91 -0.05
H -0.19 3.20 -2.29
H -5.21 -3.93 1.98
C 0.86 -1.65 -1.73
H 1.80 1.58 -1.86
H -1.44 0.31 1.14
H -3.43 0.94 -0.10
H 3.62 -1.63 1.94
H -2.22 -2.63 -0.54
H 1.25 -1.11 -2.59
N -5.15 -1.91 1.73
H 1.35 -2.87 1.37
H 1.94 3.98 -1.29
H 3.74 -0.23 -0.78
O 3.41 0.37 1.97
H -0.63 0.77 -1.62
H 5.00 -0.76 1.27
H -0.51 4.48 -1.13
C 3.91 -0.79 1.31
H 0.84 1.21 1.01
H -1.12 2.80 0.59
C 0.84 -1.90 1.34
C -3.52 -1.12 0.32
C 1.27 3.32 -0.72
N -1.46 0.10 0.15
H 3.61 -1.95 -0.47
H 3.78 1.14 1.55
H 1.06 -1.39 2.28
Si 1.42 -0.89 -0.11
N -3.66 -3.46 0.68
C -0.16 3.45 -1.22
C 1.75 1.88 -0.80
C -3.07 -2.44 0.11
C -1.09 2.51 -0.46
H 1.22 -2.68 -1.81
N -4.54 -0.88 1.13
SMILES: C[Si](C)(CCO)[C@H]1CCCC[C@@H]1NCc1cncnn1

49
C16H25FN2O3SSi
C 0.32 -3.80 -3.31
H -2.36 -1.21 1.80
H -1.37 2.67 4.62
C -0.30 2.88 4.64
H -2.67 -2.26 -0.42
N 1.57 -1.18 -1.74
F 0.22 0.63 5.00
O -0.13 -0.12 2.63
H -3.49 -3.24 -2.30
C 0.42 1.66 4.10
H -1.02 0.39 -5.08
H 1.61 5.48 3.36
C -2.58 -3.80 -2.51
C 0.52 -1.18 -0.83
C 1.47 4.53 3.88
C -1.57 -1.20 1.06
H -2.42 -4.50 -1.69
H 1.31 -1.15 -2.71
H -2.59 -1.11 -3.87
H 1.86 4.65 4.89
O -0.24 2.00 1.82
S 2.23 1.87 4.01
H 3.28 -0.81 -0.82
C -0.72 -1.80 -1.16
N 2.70 -0.37 -1.52
H 1.25 -3.26 -3.48
H -0.40 4.15 2.91
H -0.65 0.33 -3.36
C 0.69 -0.62 0.44
C -0.35 -0.64 1.35
C -1.58 -1.47 -4.11
H 0.00 2.96 5.68
C 2.27 3.46 3.15
H 1.92 3.33 2.13
C -0.04 1.22 2.72
Si -1.09 -2.70 -2.77
H 1.63 -0.16 0.73
C -1.73 -1.79 -0.19
H -1.67 -1.99 -5.06
H 3.33 3.72 3.12
C -0.01 4.20 3.92
H 0.73 -1.16 -5.31
H -0.55 4.99 4.44
H 0.51 -4.56 -2.55
H 2.42 0.54 -1.18
C -0.67 -0.26 -4.27
H 0.05 -4.31 -4.24
H -2.76 -4.39 -3.41
O 0.69 -0.63 -4.51
SMILES: C[Si](C)(CCO)c1ccc(OC(=O)[C@]2(F)CCCCS2)cc1NN

26
C6H14N4OSi
H 0.00 -3.73 1.59
H 0.48 2.21 1.22
H 1.20 1.21 -2.85
C 0.32 2.12 0.14
O -2.05 1.68 0.65
H 3.25 -0.58 -0.34
H -1.90 0.73 0.52
N -1.19 -1.05 0.44
H -1.36 2.23 -1.22
Si 1.04 0.51 -0.49
N -2.59 -2.80 1.30
N 0.82 -2.02 0.78
C -1.16 2.40 -0.16
C -1.38 -2.22 1.01
C 2.85 0.39 -0.06
H 1.22 -0.55 -2.71
C 0.18 -0.96 0.32
H 0.92 2.90 -0.33
C 0.76 0.36 -2.33
H -1.37 3.45 0.03
H -0.30 0.33 -2.56
H 3.01 0.53 1.01
H 3.42 1.16 -0.59
N -0.19 -2.82 1.22
H -3.34 -2.14 1.24
H -2.62 -3.33 2.16
SMILES: C[Si](C)(CCO)c1n[nH]c(N)n1

47
C16H23F4NS2Si
C -0.57 2.40 -1.88
C -0.66 2.42 -0.36
H 1.48 3.07 -2.09
H -0.10 3.28 0.04
H -0.76 -0.88 3.66
H -2.13 -4.27 -2.16
C 0.98 -1.48 2.55
C -0.36 -0.77 2.65
H -2.82 1.28 2.01
H -0.50 -2.39 -2.12
Si -0.36 1.04 2.17
F 1.99 2.26 -4.53
C -0.12 1.14 0.28
H 1.60 -1.27 3.43
H -0.65 0.28 -0.14
C -1.73 -4.85 -0.14
H -1.15 -5.18 1.91
C -0.65 -3.01 -1.25
C 0.79 2.37 -3.95
F 0.67 -0.11 -2.32
H -0.99 3.32 -2.27
C 0.85 2.24 -2.43
C 0.10 -2.76 -0.10
C 0.99 2.00 3.04
C -2.03 1.77 2.57
H -2.07 2.84 2.35
H 0.82 -1.94 -0.11
F 0.32 3.58 -4.28
N 2.84 0.76 -2.39
H -1.70 2.55 -0.08
C -1.00 -4.58 1.02
C -1.56 -4.07 -1.27
H 3.23 -0.08 -2.00
C -0.08 -3.54 1.04
F -0.01 1.47 -4.52
S 1.63 0.96 -0.12
H 1.56 -1.17 1.68
H -2.44 -5.67 -0.14
H 2.92 0.77 -3.39
H -1.18 1.58 -2.26
S 0.85 -3.29 2.53
H 1.01 3.04 2.70
H -2.25 1.64 3.63
H 1.98 1.57 2.85
H 0.82 2.00 4.12
C 1.52 0.95 -1.93
H -1.08 -1.26 1.99
SMILES: C[Si](C)(CCSc1ccccc1)[C@H]1CC[C@H](C(F)(F)F)[C@](N)(F)S1

47
C16H23F4NS2Si
C -3.87 -1.54 0.07
F -1.39 5.14 -0.98
C 2.87 -1.29 1.91
H 0.87 3.93 -0.51
H -4.39 -0.59 0.18
N -1.57 1.65 -0.78
S 0.97 1.24 -1.48
C -2.51 -1.61 0.35
H 0.33 -3.17 -1.78
F -0.54 5.43 0.97
H -2.36 2.25 -0.60
C 1.24 0.62 0.19
H 3.29 -0.50 2.53
H -2.00 -4.90 -0.29
H 2.43 2.30 0.80
C -4.56 -2.67 -0.34
H 0.01 -1.49 -1.35
F -0.56 3.04 -2.37
C 1.53 1.78 1.14
H 0.64 3.56 1.95
C -0.41 2.38 -1.14
H -0.50 2.26 1.63
C 0.55 -2.39 -1.06
C -1.83 -2.82 0.22
H -4.42 -4.77 -0.78
H 0.32 0.12 0.51
C 4.17 0.02 -0.51
C 2.05 -2.11 -0.98
H 2.58 -3.02 -0.69
C 0.38 2.77 1.24
C -2.53 -3.96 -0.19
H -1.79 0.97 -1.49
H 3.57 -2.13 1.93
H 4.55 0.81 0.14
H -5.62 -2.61 -0.55
H 1.74 1.39 2.14
Si 2.59 -0.71 0.16
S -0.09 -2.91 0.56
H 4.03 0.43 -1.51
H 2.39 -1.86 -1.99
C 0.01 3.42 -0.10
H 4.95 -0.75 -0.57
H 1.94 -1.63 2.37
F -2.15 4.03 0.70
C -1.03 4.51 0.14
H -1.97 -0.73 0.67
C -3.89 -3.88 -0.47
SMILES: C[Si](C)(CCSc1ccccc1)[C@H]1CC[C@H](C(F)(F)F)[C@@](N)(F)S1